Computed acidities of NCc1nc(C(N)=O)cs1 (gas phase, 298.15 K, from a machine-learned potential, ±0.5 kcal/mol)

ion formed: atom | deprotonation enthalpy (kcal/mol)
- [NH-]C(=O)c1csc(CN)n1: N | 359.3
- [NH-]Cc1nc(C(N)=O)cs1: N | 376.0